Calculated positions (Å), a relaxed molecule. Atoms in no particular order

Positions:
C1 -0.417 -0.610 -3.900
C2 -0.731 0.236 1.608
H3 2.013 2.757 0.544
H4 0.667 0.969 0.200
H5 1.779 -3.271 -0.527
H6 -1.164 0.183 -3.918
C7 -0.473 2.798 2.776
H8 0.692 -4.768 -0.579
H9 -0.931 -1.542 -4.141
H10 -1.271 -3.363 -0.200
C11 0.788 -3.698 -0.458
H12 -0.325 3.849 3.011
H13 -1.312 0.437 2.496
H14 -1.542 2.614 2.677
H15 0.838 -1.144 -0.016
C16 0.186 -0.726 -2.525
C17 -0.213 -1.436 -0.113
H18 -1.705 -1.280 -1.674
H19 -1.070 0.259 -1.148
C20 -0.277 -2.926 -0.251
H21 -0.996 -1.746 1.755
H22 -0.092 2.194 3.613
C23 0.073 1.174 1.080
H24 1.579 4.051 1.668
H25 2.184 2.499 2.290
C26 -0.787 -0.774 -1.369
N27 -0.997 -1.029 1.044
O28 1.386 -0.759 -2.355
H29 0.358 -0.419 -4.635
N30 0.196 2.499 1.532
C31 1.568 2.973 1.513

SMILES: C=C[C@@H](CC(C)=O)N/C=C/N(C)C